**Geometry, computed (isolated molecules, Å, at the energy minimum)**

45
C16H21FN4O2S
H 4.1049 -2.3545 -0.0702
H 1.1946 0.2190 -1.8636
H -2.5081 -0.5595 1.2612
C -1.1550 -3.1668 -0.7416
H -3.6577 5.4026 2.0586
H -0.2511 -2.5191 -4.0730
S 1.8144 -1.4105 -3.4985
C 3.2139 -2.3536 -0.6990
H -0.0016 -4.6201 -2.7686
H -4.4396 2.7614 3.6211
H 4.1203 -0.4998 -2.5090
F -1.9012 -4.2373 -0.6114
H 2.0614 0.7080 0.3946
C 2.4260 -0.3136 0.4849
C 1.4512 -0.8361 -1.7792
H 4.7117 -0.0729 -0.9025
N -2.0099 0.2905 1.0538
N -3.5493 5.0650 4.1007
O -1.5758 -2.1019 -0.0537
H 2.4583 -2.9672 -0.2053
H -1.9974 5.3807 2.6328
H 3.3378 -0.3096 1.0835
C -2.4813 1.4413 1.6793
H 1.2049 -3.3784 -4.5885
C -0.0436 -2.9349 -1.4710
H 1.6769 -0.8943 1.0236
H -2.8646 4.8091 4.8003
H -3.7994 6.0287 4.2711
C 3.8294 -0.0881 -1.5433
C 0.2720 -1.5550 -1.2140
C -2.9788 4.9171 2.7611
C -0.9674 0.2466 0.1818
N -3.7304 2.5685 2.9376
C 0.7382 -2.8498 -3.7583
N -3.5118 1.3108 2.5059
H 1.5943 -4.1002 -2.2231
H -1.2098 3.1413 0.9917
H 3.4730 -2.8097 -1.6538
C -2.0242 2.7711 1.5827
C -0.6892 -1.0872 -0.3666
H 3.5000 0.9420 -1.6892
C 2.7283 -0.9201 -0.8859
C 0.6102 -3.7488 -2.5316
C -2.8708 3.4674 2.4212
O -0.3040 1.2177 -0.1465

Structure: CC(C)(C)[C@H]1SCCc2c(F)oc(C(=O)Nc3cc(CN)[nH]n3)c21

40
C14H20N4OS
C -0.6554 0.3197 -1.7048
C 0.1197 3.1659 2.2078
H -1.5964 -1.2243 -0.5954
H 1.5612 0.2607 0.3165
H 2.0940 -4.1715 0.8756
H 0.7605 -2.6464 -2.8138
H 1.4218 0.0814 -2.3209
O 0.3340 -1.7109 1.4237
H 0.2024 3.3522 1.1484
H 1.1220 1.5283 -1.3466
N -0.4704 4.0442 2.9987
H -1.4289 0.4402 -3.7232
C 0.7078 0.8810 -2.1150
H 2.3697 1.1405 2.1290
C 0.8284 -2.3875 0.3452
H -2.1561 -0.9067 1.6253
N 0.7983 0.5642 0.9079
C 1.6050 -3.5505 0.1474
C 1.3219 0.8588 2.2422
H 1.2924 -0.0026 2.9113
C 0.5959 2.0063 2.8802
H -1.6898 2.1809 -2.0490
H 0.5958 1.4724 -3.0249
N 0.8523 -2.7613 -1.8235
C -1.4082 -0.1242 1.7287
S -0.4170 3.4250 4.5037
C -1.2955 -0.3133 -2.9464
H 2.1048 -4.4880 -1.8132
H -1.1227 1.9800 -0.3887
H -1.1128 -0.0773 2.7752
N 0.3546 2.0280 4.1799
C -0.2168 -0.4573 0.8600
C 1.6033 -3.7431 -1.2221
C -0.5855 -0.7972 -0.6367
H -2.5450 1.0914 -0.9568
H -0.6726 -1.1056 -3.3643
H -2.2717 -0.7403 -2.7140
C -1.5577 1.4605 -1.2404
H -1.8431 0.8305 1.4432
C 0.3997 -1.9044 -0.8502

Structure: CC(C)(C)[C@H]1c2[nH]ccc2O[C@@]1(C)NCc1cnsn1

25
C8H12N4O
N -3.8364 -2.1009 1.9102
C -2.0499 -0.1819 -0.5144
C 2.0650 2.0930 -0.1520
N -4.3252 -1.0466 0.0085
O -2.4110 0.3559 -1.5401
H 1.4866 2.5401 0.6563
H 2.3606 0.5258 -2.3831
H 1.8431 2.6356 -1.0716
H 3.6348 0.1351 -1.2234
H -5.7150 -2.0605 1.1098
C 2.5729 0.0175 -1.4422
H 2.3641 -1.0442 -1.5722
C 2.0624 -0.1241 0.9987
H 3.1248 2.2200 0.0716
H 1.8503 -1.1906 0.9198
H -0.0055 0.9833 -1.5974
N -4.7551 -1.7724 1.0173
N -2.7286 -1.5654 1.4756
C 1.7364 0.6032 -0.2994
H 3.1215 -0.0078 1.2296
C 0.2894 0.4850 -0.6772
C -3.0382 -0.9275 0.3192
C -0.6649 -0.1638 -0.0010
H 1.4895 0.2787 1.8342
H -0.4715 -0.6877 0.9233

Structure: CC(C)(C)/C=C/C(=O)c1nn[nH]n1

25
C8H12N4O
H 2.6584 2.7400 -0.9781
N -2.3186 -3.2431 0.2595
H 0.2383 0.1384 -2.0448
H -0.1131 1.8749 -2.0134
C -0.9177 -1.1929 0.2120
H 1.1191 3.3943 -0.4123
H 3.1177 0.3221 -0.9035
H 1.4614 1.3009 -2.5671
C 1.8538 2.6032 -0.2560
C -2.0403 -2.0325 0.7339
C 1.2188 1.2211 -0.4292
H -3.8301 -4.4494 0.9161
N -2.8870 -1.6654 1.7284
C 0.6579 1.1209 -1.8511
C 2.2989 0.1586 -0.2011
C -0.7666 0.1145 0.8721
N -3.7190 -2.6576 1.8908
H 2.2730 2.7184 0.7447
N -3.3508 -3.5690 1.0056
H 2.7017 0.2325 0.8096
C 0.1168 1.0942 0.6007
H 0.0175 1.9621 1.2473
O -0.2285 -1.6316 -0.6862
H 1.9071 -0.8428 -0.3536
H -1.4688 0.2881 1.6759

Structure: CC(C)(C)/C=C\C(=O)c1nn[nH]n1

31
C10H14FN3O2S
C 0.9928 -1.6227 -0.4471
H -1.3261 -0.0462 -3.3042
H 2.5250 0.6632 0.4569
C -0.2562 -1.2036 -0.2320
H -2.2714 1.2991 -1.3759
F 0.5840 4.6563 0.6482
H 0.2999 0.1018 -2.6403
H -2.9312 -1.4802 -0.2617
N 1.2509 2.5379 1.1774
H -1.9354 0.8062 0.2864
S -0.1432 2.2224 3.2554
H -0.6556 -1.3039 0.7767
H 1.4509 -1.5398 -1.4259
H 1.2394 -2.3492 1.5500
C -2.4864 -1.4106 -1.2551
N -0.2928 3.6705 2.4872
N 2.4528 0.0301 1.2391
O 2.9159 -1.2431 1.0102
C 0.9922 1.6601 2.1177
C -0.6073 -0.5030 -2.6239
H -0.6359 1.4590 -0.7210
C 1.5480 0.2792 2.2039
C -1.5292 0.8332 -0.7265
H 2.3799 -3.0545 0.3777
C 1.8339 -2.1574 0.6589
O 1.1735 -0.4867 3.0722
H -3.2156 -0.9487 -1.9215
C -1.2004 -0.5800 -1.2228
C 0.5007 3.6276 1.4558
H -2.2871 -2.4214 -1.6109
H -0.3663 -1.4957 -3.0052

Structure: CC(C)(C)/C=C/CONC(=O)c1nc(F)ns1

40
C12H22N2O3S
H 1.2315 0.3629 3.4075
H -2.0372 -1.3521 -1.9338
H 2.1187 -3.3575 1.4217
H 3.9035 -1.5467 1.6068
H -1.2176 -1.6802 -0.3623
C 0.5061 0.1456 0.6677
H 0.8615 2.1420 -2.7796
H -1.2429 2.1957 -0.2177
H -1.8637 0.8571 -2.7926
N -2.9170 3.1780 -2.4794
C 0.7883 0.2192 -1.8015
C -1.1019 1.2884 -0.8157
O -3.6939 0.7386 -0.9905
H 3.5297 -0.0262 2.4240
H -2.9750 -1.9690 -0.5478
O -2.5422 0.2506 1.1514
O -0.8185 3.8208 -3.0398
C -2.1321 -1.3518 -0.8513
C 1.4100 -0.8227 0.8707
H 3.6657 -1.5243 3.3569
H 0.2845 0.8515 -3.8366
C -1.5942 2.9645 -2.6608
H 0.5187 -3.0884 2.1231
H -3.4992 2.4712 -2.0574
H -3.2589 4.1158 -2.5853
C -1.1440 1.5415 -2.3399
C 3.3229 -1.0964 2.4133
H -0.0230 -0.8752 3.2578
H 1.9118 -1.2710 0.0181
C 0.2725 1.2283 -2.8166
N 0.1662 0.6670 -0.5726
H 1.9242 -3.3018 3.1761
C 1.5808 -2.8685 2.2354
H 0.5072 -0.8122 -2.0578
H 1.3679 -1.1442 4.3110
H -0.0342 0.5948 1.4892
C 1.0503 -0.7116 3.3619
S -2.5239 0.2746 -0.2826
C 1.8258 -1.3563 2.2184
H 1.8716 0.2485 -1.6894

Structure: CC(C)(C)/C=C/N1CC[C@H](C(N)=O)[C@H]1S(C)(=O)=O